Calculated reaction energies (gas phase, 298.15 K, from a machine-learned potential, ±0.6 kcal/mol):

reaction: type; heat of reaction (kcal/mol)
Oc1cocc1S + ClCl = Oc1c(S)coc1Cl + Cl: chlorination of the aromatic ring; -25.6
Oc1cocc1S + ClCl = Oc1coc(Cl)c1S + Cl: chlorination of the aromatic ring; -26.6
Oc1cocc1S + O[N+](=O)[O-] = O=[N+]([O-])c1occ(S)c1O + O: nitration of the aromatic ring with nitric acid; -29.3
Oc1cocc1S + O[N+](=O)[O-] = O=[N+]([O-])c1occ(O)c1S + O: nitration of the aromatic ring with nitric acid; -24.6